**Computed bonds broken and formed (isolated molecules, 298.15 K, bond dissociation enthalpies in kcal/mol, machine-learned potential, ±0.5 kcal/mol)**

CN(CC(F)(F)F)N=O + [H][H] → FC(F)F + CN(C)N=O; broken C-C in CN(CC(F)(F)F)N=O 86.6, H-H in [H][H] 104.1; formed C-H in FC(F)F 106.6, C-H in CN(C)N=O 89.7; ΔH 190.7 - 196.3 = -5.6 kcal/mol

O=C1OCCC1Br + OO → O=C1OC(O)CC1Br + O; broken C-H in O=C1OCCC1Br 98.3, O-O in OO 50.1; formed C-O in O=C1OC(O)CC1Br 100.7, H-O in O 118.6; ΔH 148.4 - 219.3 = -70.9 kcal/mol

N#CN1CCC(Cc2ccccc2)CC1 + S → Sc1ccccc1 + CC1CCN(C#N)CC1; broken C-C in N#CN1CCC(Cc2ccccc2)CC1 104.0, S-H in S 90.9; formed C-S in Sc1ccccc1 87.6, C-H in CC1CCN(C#N)CC1 102.4; ΔH 194.9 - 190.0 = 4.9 kcal/mol

O=C(O)CC(=O)O[SiH3] + CCl → C[SiH3] + O=C(O)CC(=O)OCl; broken Si-O in O=C(O)CC(=O)O[SiH3] 116.8, C-Cl in CCl 83.6; formed Si-C in C[SiH3] 88.8, O-Cl in O=C(O)CC(=O)OCl 48.0; ΔH 200.4 - 136.8 = 63.6 kcal/mol